Bond dissociation enthalpy by substituent, calculated (gas phase, 298.15 K, from a machine-learned potential, ±0.6 kcal/mol)

| substituent | molecule | product | bond dissociation enthalpy (kcal/mol) |
| --- | --- | --- | --- |
| dimethylamino | CN(C)c1cccc(S(=O)(=O)NCO)c1 | CN(C)c1[c]ccc(S(=O)(=O)NCO)c1 + [H] | 111.7 |
| tert-butyl | CC(C)(C)c1cccc(S(=O)(=O)NCO)c1 | CC(C)(C)c1[c]ccc(S(=O)(=O)NCO)c1 + [H] | 111.8 |
| cyclopropyl | O=S(=O)(NCO)c1cccc(C2CC2)c1 | O=S(=O)(NCO)c1cc[c]c(C2CC2)c1 + [H] | 112.5 |
| vinyl | C=Cc1cccc(S(=O)(=O)NCO)c1 | C=Cc1[c]ccc(S(=O)(=O)NCO)c1 + [H] | 112.6 |
| isopropyl | CC(C)c1cccc(S(=O)(=O)NCO)c1 | CC(C)c1[c]ccc(S(=O)(=O)NCO)c1 + [H] | 112.9 |
| phenyl | O=S(=O)(NCO)c1cccc(-c2ccccc2)c1 | O=S(=O)(NCO)c1cc[c]c(-c2ccccc2)c1 + [H] | 112.9 |
| methyl | Cc1cccc(S(=O)(=O)NCO)c1 | Cc1[c]ccc(S(=O)(=O)NCO)c1 + [H] | 112.9 |
| ethyl | CCc1cccc(S(=O)(=O)NCO)c1 | CCc1[c]ccc(S(=O)(=O)NCO)c1 + [H] | 112.9 |
| methylthio | CSc1cccc(S(=O)(=O)NCO)c1 | CSc1[c]ccc(S(=O)(=O)NCO)c1 + [H] | 113.1 |
| H | O=S(=O)(NCO)c1ccccc1 | O=S(=O)(NCO)c1cc[c]cc1 + [H] | 113.1 |
| acetoxy | CC(=O)Oc1cccc(S(=O)(=O)NCO)c1 | CC(=O)Oc1[c]ccc(S(=O)(=O)NCO)c1 + [H] | 113.3 |
| acetamido | CC(=O)Nc1cccc(S(=O)(=O)NCO)c1 | CC(=O)Nc1[c]ccc(S(=O)(=O)NCO)c1 + [H] | 113.5 |
| amino | Nc1cccc(S(=O)(=O)NCO)c1 | Nc1[c]ccc(S(=O)(=O)NCO)c1 + [H] | 113.6 |
| methoxy | COc1cccc(S(=O)(=O)NCO)c1 | COc1[c]ccc(S(=O)(=O)NCO)c1 + [H] | 113.7 |
| mercapto | O=S(=O)(NCO)c1cccc(S)c1 | O=S(=O)(NCO)c1cc[c]c(S)c1 + [H] | 113.8 |
| hydroxymethyl | O=S(=O)(NCO)c1cccc(CO)c1 | O=S(=O)(NCO)c1cc[c]c(CO)c1 + [H] | 113.9 |
| aminomethyl | NCc1cccc(S(=O)(=O)NCO)c1 | NCc1[c]ccc(S(=O)(=O)NCO)c1 + [H] | 114.0 |
| formyl | O=Cc1cccc(S(=O)(=O)NCO)c1 | O=Cc1[c]ccc(S(=O)(=O)NCO)c1 + [H] | 114.1 |
| hydroxy | O=S(=O)(NCO)c1cccc(O)c1 | O=S(=O)(NCO)c1cc[c]c(O)c1 + [H] | 114.1 |
| ethynyl | C#Cc1cccc(S(=O)(=O)NCO)c1 | C#Cc1[c]ccc(S(=O)(=O)NCO)c1 + [H] | 114.4 |
| bromo | O=S(=O)(NCO)c1cccc(Br)c1 | O=S(=O)(NCO)c1cc[c]c(Br)c1 + [H] | 114.5 |
| methoxycarbonyl | COC(=O)c1cccc(S(=O)(=O)NCO)c1 | COC(=O)c1[c]ccc(S(=O)(=O)NCO)c1 + [H] | 114.5 |
| trifluoromethyl | O=S(=O)(NCO)c1cccc(C(F)(F)F)c1 | O=S(=O)(NCO)c1cc[c]c(C(F)(F)F)c1 + [H] | 114.6 |
| chloro | O=S(=O)(NCO)c1cccc(Cl)c1 | O=S(=O)(NCO)c1cc[c]c(Cl)c1 + [H] | 114.9 |
| cyano | N#Cc1cccc(S(=O)(=O)NCO)c1 | N#Cc1[c]ccc(S(=O)(=O)NCO)c1 + [H] | 115.0 |
| methylsulfonyl | CS(=O)(=O)c1cccc(S(=O)(=O)NCO)c1 | CS(=O)(=O)c1[c]ccc(S(=O)(=O)NCO)c1 + [H] | 115.1 |
| acetyl | CC(=O)c1cccc(S(=O)(=O)NCO)c1 | CC(=O)c1[c]ccc(S(=O)(=O)NCO)c1 + [H] | 115.3 |
| carboxy | O=C(O)c1cccc(S(=O)(=O)NCO)c1 | O=C(O)c1[c]ccc(S(=O)(=O)NCO)c1 + [H] | 115.4 |
| carbamoyl | NC(=O)c1cccc(S(=O)(=O)NCO)c1 | NC(=O)c1[c]ccc(S(=O)(=O)NCO)c1 + [H] | 115.5 |
| fluoro | O=S(=O)(NCO)c1cccc(F)c1 | O=S(=O)(NCO)c1cc[c]c(F)c1 + [H] | 115.7 |
| nitro | O=[N+]([O-])c1cccc(S(=O)(=O)NCO)c1 | O=[N+]([O-])c1[c]ccc(S(=O)(=O)NCO)c1 + [H] | 116.1 |

| substituent | molecule | product | bond dissociation enthalpy (kcal/mol) |
| --- | --- | --- | --- |
| trimethylsilyl | C[Si](C)(C)CC(C(=O)O)C(F)F | C[Si](C)(C)C[C](C(=O)O)C(F)F + [H] | 89.0 |
| H | CC(C(=O)O)C(F)F | C[C](C(=O)O)C(F)F + [H] | 93.3 |
| acetamido | CC(=O)NCC(C(=O)O)C(F)F | CC(=O)NC[C](C(=O)O)C(F)F + [H] | 94.2 |
| 4-cyanophenyl | N#Cc1ccc(CC(C(=O)O)C(F)F)cc1 | N#Cc1ccc(C[C](C(=O)O)C(F)F)cc1 + [H] | 94.3 |
| 4-chlorophenyl | O=C(O)C(Cc1ccc(Cl)cc1)C(F)F | O=C(O)[C](Cc1ccc(Cl)cc1)C(F)F + [H] | 94.4 |
| 4-nitrophenyl | O=C(O)C(Cc1ccc([N+](=O)[O-])cc1)C(F)F | O=C(O)[C](Cc1ccc([N+](=O)[O-])cc1)C(F)F + [H] | 94.6 |
| acetyl | CC(=O)CC(C(=O)O)C(F)F | CC(=O)C[C](C(=O)O)C(F)F + [H] | 96.0 |
| methoxycarbonyl | COC(=O)CC(C(=O)O)C(F)F | COC(=O)C[C](C(=O)O)C(F)F + [H] | 96.4 |
| phenoxy | O=C(O)C(COc1ccccc1)C(F)F | O=C(O)[C](COc1ccccc1)C(F)F + [H] | 97.8 |

| substituent | molecule | product | bond dissociation enthalpy (kcal/mol) |
| --- | --- | --- | --- |
| ethynyl | C#CC(N)C(=O)NCCC=C | C#C[CH]C(=O)NCCC=C + [NH2] | 70.4 |
| cyclopropyl | C=CCCNC(=O)C(N)C1CC1 | C=CCCNC(=O)[CH]C1CC1 + [NH2] | 81.0 |
| tert-butyl | C=CCCNC(=O)C(N)C(C)(C)C | C=CCCNC(=O)[CH]C(C)(C)C + [NH2] | 82.1 |
| methyl | C=CCCNC(=O)C(C)N | C=CCCNC(=O)[CH]C + [NH2] | 82.2 |
| chloro | C=CCCNC(=O)C(N)Cl | C=CCCNC(=O)[CH]Cl + [NH2] | 83.4 |
| H | C=CCCNC(=O)CN | [CH2]C(=O)NCCC=C + [NH2] | 84.2 |